Calculated positions (Å), relaxed molecules. Atoms in the order of the SMILES, hydrogens last

atom x y z
F1 -1.421 0.578 2.888
C2 -0.484 -0.042 2.121
F3 -0.431 -1.339 2.540
C4 -0.871 0.029 0.664
C5 -2.211 -0.643 0.392
C6 -2.649 -0.372 -1.042
C7 -1.527 -0.594 -2.012
C8 -0.251 -0.709 -1.645
C9 0.226 -0.589 -0.216
C10 1.500 0.181 -0.137
C11 2.757 -0.139 0.262
C12 3.547 1.048 0.108
C13 2.706 1.995 -0.372
O14 1.452 1.487 -0.528
H15 0.482 0.413 2.339
H16 -0.944 1.092 0.419
H17 -2.960 -0.283 1.095
H18 -2.106 -1.717 0.547
H19 -3.013 0.656 -1.137
H20 -3.491 -1.015 -1.304
H21 -1.778 -0.667 -3.064
H22 0.514 -0.884 -2.390
H23 0.453 -1.590 0.165
H24 3.078 -1.100 0.623
H25 4.592 1.176 0.325
H26 2.831 3.026 -0.643

Bonds of each atom but hydrogen, with their lengths:
F1: C2 1.360
C2: F1 1.360, F3 1.364, C4 1.509, H15 1.090
F3: C2 1.364
C4: C2 1.509, C5 1.524, C9 1.536, H16 1.093
C5: C4 1.524, C6 1.524, H17 1.088, H18 1.090
C6: C5 1.524, C7 1.500, H19 1.095, H20 1.091
C7: C6 1.500, C8 1.333, H21 1.084
C8: C7 1.333, C9 1.511, H22 1.082
C9: C4 1.536, C8 1.511, C10 1.491, H23 1.095
C10: C9 1.491, C11 1.357, O14 1.364
C11: C10 1.357, C12 1.434, H24 1.076
C12: C11 1.434, C13 1.354, H25 1.075
C13: C12 1.354, O14 1.362, H26 1.073
O14: C10 1.364, C13 1.362

Double bond: C7=C8
Aromatic bonds: C10:C11, C10:O14, C11:C12, C12:C13, C13:O14

SMILES: FC(F)[C@@H]1CCC=C[C@H]1c1ccco1


atom x y z
O1 -1.245 -1.310 2.906
B2 -0.292 -0.460 3.380
O3 0.108 -0.618 4.682
C4 0.287 0.631 2.440
C5 -0.108 0.748 1.163
C6 0.394 1.752 0.217
C7 -0.539 2.293 -0.845
C8 0.575 1.384 -1.248
C9 0.311 -0.002 -1.718
C10 1.186 -1.040 -1.399
C11 0.922 -2.319 -1.868
N12 -0.136 -2.632 -2.623
C13 -0.969 -1.635 -2.925
C14 -0.793 -0.322 -2.502
H15 -1.521 -1.940 3.575
H16 0.777 0.011 4.947
H17 1.036 1.332 2.802
H18 -0.851 0.052 0.784
H19 1.123 2.444 0.618
H20 -1.539 1.884 -0.849
H21 -0.469 3.341 -1.093
H22 1.429 1.855 -1.718
H23 2.054 -0.855 -0.782
H24 1.588 -3.136 -1.625
H25 -1.822 -1.898 -3.538
H26 -1.506 0.439 -2.784

Bonds of each atom but hydrogen, with their lengths:
O1: B2 1.362, H15 0.959
B2: O1 1.362, O3 1.371, C4 1.552
O3: B2 1.371, H16 0.956
C4: B2 1.552, C5 1.342, H17 1.088
C5: C4 1.342, C6 1.468, H18 1.086
C6: C5 1.468, C7 1.514, C8 1.521, H19 1.082
C7: C6 1.514, C8 1.493, H20 1.080, H21 1.079
C8: C6 1.521, C7 1.493, C9 1.487, H22 1.083
C9: C8 1.487, C10 1.395, C14 1.391
C10: C9 1.395, C11 1.388, H23 1.081
C11: C10 1.388, N12 1.337, H24 1.082
N12: C11 1.337, C13 1.334
C13: N12 1.334, C14 1.391, H25 1.083
C14: C9 1.391, C13 1.391, H26 1.080

Double bond: C4=C5
Aromatic bonds: C9:C10, C9:C14, C10:C11, C11:N12, N12:C13, C13:C14

SMILES: OB(O)/C=C/[C@@H]1C[C@@H]1c1ccncc1


atom x y z
Br1 -0.512 -0.845 2.806
C2 -0.921 0.580 1.512
C3 -1.700 0.263 0.310
C4 -0.422 0.451 0.135
C5 0.770 0.419 -0.698
C6 1.283 -0.872 -1.173
O7 0.586 0.010 -2.049
H8 -0.982 1.509 2.060
H9 -2.664 -0.005 -0.078
H10 1.473 1.231 -0.557
H11 0.745 -1.770 -0.902
H12 2.342 -0.974 -1.367

Bonds of each atom but hydrogen, with their lengths:
Br1: C2 1.968
C2: Br1 1.968, C3 1.467, C4 1.470, H8 1.080
C3: C2 1.467, C4 1.304, H9 1.073
C4: C2 1.470, C3 1.304, C5 1.455
C5: C4 1.455, C6 1.468, O7 1.423, H10 1.083
C6: C5 1.468, O7 1.425, H11 1.081, H12 1.081
O7: C5 1.423, C6 1.425

Double bond: C3=C4

SMILES: Br[C@@H]1C=C1[C@H]1CO1


atom x y z
C1 2.745 -0.457 -1.850
C2 1.429 -0.929 -1.311
O3 1.021 -2.061 -1.352
O4 0.745 0.091 -0.756
C5 -0.553 -0.233 -0.203
C6 -0.357 -0.882 1.156
C7 -1.636 -1.345 1.791
O8 -2.715 -1.327 1.250
C9 -1.336 1.068 -0.198
C10 -0.758 2.164 0.664
F11 -0.965 1.880 2.015
H12 3.356 -0.075 -1.033
H13 3.253 -1.282 -2.336
H14 2.587 0.358 -2.553
H15 -1.038 -0.944 -0.869
H16 0.148 -0.209 1.850
H17 0.276 -1.767 1.046
H18 -1.532 -1.738 2.817
H19 -1.375 1.437 -1.224
H20 -2.357 0.861 0.117
H21 0.315 2.274 0.517
H22 -1.250 3.114 0.462

Bonds of each atom but hydrogen, with their lengths:
C1: C2 1.498, H12 1.089, H13 1.084, H14 1.088
C2: C1 1.498, O3 1.204, O4 1.348
O3: C2 1.204
O4: C2 1.348, C5 1.448
C5: O4 1.448, C6 1.519, C9 1.518, H15 1.088
C6: C5 1.519, C7 1.501, H16 1.091, H17 1.094
C7: C6 1.501, O8 1.207, H18 1.104
O8: C7 1.207
C9: C5 1.518, C10 1.509, H19 1.091, H20 1.088
C10: C9 1.509, F11 1.396, H21 1.089, H22 1.089
F11: C10 1.396

Double bonds: C2=O3, C7=O8

SMILES: CC(=O)O[C@@H](CC=O)CCF